Reaction enthalpies from bond strengths (calculated, isolated molecules, 298.15 K, bond dissociation enthalpies in kJ/mol, from a machine-learned potential, ±2 kJ/mol):

CC(C)C(C)(C)CO + chloromethane, CCl -> ethanol, CCO + CC(C)C(C)(C)Cl: ΔH -24 kJ/mol
  broken: C-C in CC(C)C(C)(C)CO 346, C-Cl in chloromethane, CCl 350
  formed: C-C in ethanol, CCO 364, C-Cl in CC(C)C(C)(C)Cl 356